Deprotonation enthalpies of CSc1cccc(NCC(C)=O)c1 (computed, isolated molecules, 298.15 K, from a machine-learned potential, ±2 kJ/mol)

{"ion_formed": "CSc1cccc(N[CH-]C(C)=O)c1", "atom": "C", "deprotonation_enthalpy_kj_per_mol": 1476.4}
{"ion_formed": "CSc1cccc([N-]CC(C)=O)c1", "atom": "N", "deprotonation_enthalpy_kj_per_mol": 1481.7}
{"ion_formed": "[CH2-]C(=O)CNc1cccc(SC)c1", "atom": "C", "deprotonation_enthalpy_kj_per_mol": 1485.7}